## Computed effects of one substituent (isolated molecules, 298.15 K, from a machine-learned potential, ±3 kJ/mol)

### Bond dissociation enthalpy

substituent: molecule | product | bond dissociation enthalpy (kJ/mol)
- difluoromethyl: CS(=O)CC(=S)OCC(F)F | CS(=O)CC([O])=S + [CH2]C(F)F | 261.2
- propargyl: C#CCCOC(=S)CS(C)=O | C#CC[CH2] + CS(=O)CC([O])=S | 269.8
- methoxycarbonyl: COC(=O)COC(=S)CS(C)=O | [CH2]C(=O)OC + CS(=O)CC([O])=S | 238.4
- amino: CS(=O)CC(=S)OCN | CS(=O)CC([O])=S + [CH2]N | 263.4
- H: COC(=S)CS(C)=O | [CH3] + CS(=O)CC([O])=S | 259.4

- ethynyl: C#Cc1ccc2c(NC(C)=O)c[nH]c2c1 | C#Cc1ccc2c(c1)[N]C=C2NC(C)=O + [H] | 360.5
- tert-butyl: CC(=O)Nc1c[nH]c2cc(C(C)(C)C)ccc12 | CC(=O)NC1=C[N]c2cc(C(C)(C)C)ccc21 + [H] | 359.3
- methylsulfonyl: CC(=O)Nc1c[nH]c2cc(S(C)(=O)=O)ccc12 | CC(=O)NC1=C[N]c2cc(S(C)(=O)=O)ccc21 + [H] | 367.2
- H: CC(=O)Nc1c[nH]c2ccccc12 | CC(=O)NC1=C[N]c2ccccc21 + [H] | 360.7
- cyclopropyl: CC(=O)Nc1c[nH]c2cc(C3CC3)ccc12 | CC(=O)NC1=C[N]c2cc(C3CC3)ccc21 + [H] | 356.7

### Hydrolysis of the C(=O)-N bond with O

substituent: molecule | product | reaction enthalpy (kJ/mol)
- benzyl: CN(C=O)CCc1ccccc1 | CNCCc1ccccc1 + O=CO | 40.0
- 4-methoxyphenyl: COc1ccc(CN(C)C=O)cc1 | CNCc1ccc(OC)cc1 + O=CO | 41.5
- propargyl: C#CCCN(C)C=O | C#CCCNC + O=CO | 36.2
- methoxymethyl: COCCN(C)C=O | CNCCOC + O=CO | 37.7
- 4-aminophenyl: CN(C=O)Cc1ccc(N)cc1 | CNCc1ccc(N)cc1 + O=CO | 42.2